**Computed isomers (gas phase, 298.15 K, from a machine-learned potential, ±1 kJ/mol)**

**C10H14N2O2S2**

| isomer | enthalpy above the lowest of these (kJ/mol) |
| --- | --- |
| O=[N+]([O-])[C@H](c1nccs1)[C@H]1CCCSCC1 | 0 |
| O=[N+]([O-])[C@H](c1nccs1)[C@@H]1CCCSCC1 | 5 |

**C13H20N2**

| isomer | enthalpy above the lowest of these (kJ/mol) |
| --- | --- |
| c1nc2c([nH]1)[C@H]1CCCCCC[C@H]1CC2 | 0 |
| c1nc2c([nH]1)[C@H]1CCCCCC[C@@H]1CC2 | 2 |

**C10H18O2**

| isomer | enthalpy above the lowest of these (kJ/mol) |
| --- | --- |
| CC(C)(C)CC(=O)/C=C\CCO | 0 |
| CC(C)(C)CC(=O)/C=C/CCO | 1 |

**C10H19NO2**

| isomer | enthalpy above the lowest of these (kJ/mol) |
| --- | --- |
| COC(=O)[C@H]1CCC[C@H](N(C)C)C1 | 0 |
| COC(=O)[C@H]1CCC[C@@H](N(C)C)C1 | 1 |